Calculated isomers of C11H20O2 (isolated molecules, 298.15 K, ±0.6 kcal/mol)

| isomer | enthalpy above the lowest of these (kcal/mol) |
| --- | --- |
| CC(C)[C@@H]1C[C@H](C(C)(C)C)OC1=O | 0.0 |
| CC(C)[C@@H]1C[C@H](C(C)(C)C)C(=O)O1 | 0.2 |
| CC(C)C(=O)CCC(=O)C(C)(C)C | 11.0 |
| CC(C)(C)[C@@H]1CCC(=O)[C@H](CO)C1 | 12.9 |
| COC(OC)[C@@H]1CC[C@H]2CCC[C@H]21 | 32.6 |